## Enthalpies of homolysis (calculated, isolated molecules, 298.15 K, some bonds left out, ±0.02 eV)

### NCC(O)C(=O)OCO

bond,radicals formed,enthalpy of homolysis (eV)
C-C,[CH2]N + O=C([CH]O)OCO,3.048
C-H,NC[C](O)C(=O)OCO + [H],3.718
C-N,[NH2] + [CH2]C(O)C(=O)OCO,3.855
C-C,NC[CH]O + O=[C]OCO,3.887
C-O,NC[CH]C(=O)OCO + [OH],3.975
C-H,N[CH]C(O)C(=O)OCO + [H],4.036
C-O,NCC(O)C([O])=O + [CH2]O,4.063
C-H,NCC(O)C(=O)O[CH]O + [H],4.281
C-O,NCC(O)[C]=O + [O]CO,4.363
C-O,[CH2]OC(=O)C(O)CN + [OH],4.390
N-H,[NH]CC(O)C(=O)OCO + [H],4.441
O-H,NCC(O)C(=O)OC[O] + [H],4.662
O-H,NCC([O])C(=O)OCO + [H],4.791

### NCCOC(=O)C(O)S

bond,radicals formed,enthalpy of homolysis (eV)
C-S,NCCOC(=O)[CH]O + [SH],2.564
C-O,NCCOC(=O)[CH]S + [OH],3.476
C-H,NCCOC(=O)[C](O)S + [H],3.549
C-C,[CH2]N + [CH2]OC(=O)C(O)S,3.625
C-C,NCCO[C]=O + O[CH]S,3.686
C-N,[NH2] + [CH2]COC(=O)C(O)S,3.765
S-H,NCCOC(=O)C(O)[S] + [H],3.810
C-H,N[CH]COC(=O)C(O)S + [H],3.879
C-H,NC[CH]OC(=O)C(O)S + [H],4.295
N-H,[NH]CCOC(=O)C(O)S + [H],4.377
C-O,NCC[O] + O=[C]C(O)S,4.389
O-H,NCCOC(=O)C([O])S + [H],4.636

### NCOC(=O)C(O)Br

bond,radicals formed,enthalpy of homolysis (eV)
C-Br,NCOC(=O)[CH]O + [Br],2.430
C-C,NCO[C]=O + O[CH]Br,3.827
C-H,NCOC(=O)[C](O)Br + [H],3.962
C-N,[NH2] + [CH2]OC(=O)C(O)Br,3.992
C-O,NCOC(=O)[CH]Br + [OH],4.011
C-H,N[CH]OC(=O)C(O)Br + [H],4.225
C-O,NC[O] + O=[C]C(O)Br,4.434
N-H,[NH]COC(=O)C(O)Br + [H],4.526
O-H,NCOC(=O)C([O])Br + [H],4.786

### NCOC(=O)C(O)CN

bond,radicals formed,enthalpy of homolysis (eV)
C-C,NCOC(=O)[CH]O + [CH2]N,3.091
C-H,NCOC(=O)[C](O)CN + [H],3.648
C-N,[CH2]C(O)C(=O)OCN + [NH2],3.815
C-C,NCO[C]=O + NC[CH]O,3.830
C-O,[CH2]N + NCC(O)C([O])=O,3.856
C-O,NC[CH]C(=O)OCN + [OH],3.965
C-N,[NH2] + [CH2]OC(=O)C(O)CN,3.998
C-H,N[CH]C(O)C(=O)OCN + [H],4.055
C-H,N[CH]OC(=O)C(O)CN + [H],4.283
N-H,[NH]CC(O)C(=O)OCN + [H],4.383
C-O,NC[O] + NCC(O)[C]=O,4.416
N-H,[NH]COC(=O)C(O)CN + [H],4.573
O-H,NCOC(=O)C([O])CN + [H],4.735

### NCOC(=O)C(O)CO

bond,radicals formed,enthalpy of homolysis (eV)
C-C,NCOC(=O)[CH]O + [CH2]O,3.255
C-H,NCOC(=O)[C](O)CO + [H],3.746
C-C,NCO[C]=O + O[CH]CO,3.874
C-O,[CH2]N + [O]C(=O)C(O)CO,3.955
C-N,[NH2] + [CH2]OC(=O)C(O)CO,3.981
C-O,NCOC(=O)[CH]CO + [OH],4.001
C-H,NCOC(=O)C(O)[CH]O + [H],4.157
C-O,[CH2]C(O)C(=O)OCN + [OH],4.163
C-H,N[CH]OC(=O)C(O)CO + [H],4.261
C-O,NC[O] + O=[C]C(O)CO,4.428
N-H,[NH]COC(=O)C(O)CO + [H],4.512
O-H,NCOC(=O)C(O)C[O] + [H],4.685
O-H,NCOC(=O)C([O])CO + [H],4.855

### O=C(OCBr)C(O)F

bond,radicals formed,enthalpy of homolysis (eV)
C-Br,[CH2]OC(=O)C(O)F + [Br],2.931
C-H,O=C(OCBr)[C](O)F + [H],3.916
C-C,O=[C]OCBr + O[CH]F,3.918
C-O,O=C([CH]F)OCBr + [OH],4.199
C-O,O=[C]C(O)F + [O]CBr,4.216
C-H,O=C(O[CH]Br)C(O)F + [H],4.340
C-F,O=C([CH]O)OCBr + [F],4.382
O-H,[O]C(F)C(=O)OCBr + [H],4.743